# Computed enthalpies of homolysis of C#Cc1cccc2cc(O)[nH]c12 (gas phase, 298.15 K, ±0.5 kcal/mol)

bond,radicals formed,enthalpy of homolysis (kcal/mol)
C-C,[C]#C + Oc1cc2ccc[c]c2[nH]1,142.5
C-O,C#Cc1cccc2c[c][nH]c12 + [OH],117.3
C-H,[C]#Cc1cccc2cc(O)[nH]c12 + [H],126.4
C-H,C#Cc1[c]ccc2cc(O)[nH]c12 + [H],114.4
C-H,C#Cc1c[c]cc2cc(O)[nH]c12 + [H],113.1
C-H,C#Cc1cc[c]c2cc(O)[nH]c12 + [H],113.3
C-H,C#Cc1cccc2[c]c(O)[nH]c12 + [H],120.8
O-H,C#Cc1cccc2cc([O])[nH]c12 + [H],70.3
N-H,C#Cc1cccc2c1[N]C(O)=C2 + [H],85.8